**Calculated vibrations (isolated molecules, harmonic)**

C[C@@H](OC(=O)[C@H]1CCN[C@@H](B(O)O)C1)c1ncsn1, C10H16BN3O4S:

Vibrational wavenumbers, cm⁻¹: 9, 24, 34, 55, 67, 94, 98, 115, 144, 180, 200, 232, 234, 256, 275, 307, 315, 335, 377, 439, 456, 475, 510, 514, 527, 534, 560, 627, 656, 695, 710, 729, 752, 771, 805, 840, 844, 853, 861, 875, 889, 908, 928, 952, 972, 994, 1015, 1036, 1074, 1077, 1083, 1126, 1130, 1142, 1159, 1166, 1176, 1218, 1239, 1272, 1289, 1294, 1304, 1313, 1330, 1338, 1350, 1376, 1387, 1398, 1406, 1411, 1412, 1433, 1467, 1477, 1492, 1494, 1499, 1506, 1510, 1532, 1791, 2911, 2947, 3038, 3050, 3053, 3054, 3085, 3090, 3092, 3110, 3140, 3147, 3233, 3512, 3778, 3895
Zero-point energy: 735.0 kJ/mol
Entropy at 298.15 K (vibrations below 60 cm^-1 counted as 60): 581.1 J/(mol K)
Rotational constants (GHz): 0.501, 0.211, 0.167

C[C@@H](OC(=O)[C@H]1CCN[C@H](B(O)O)C1)c1ncsn1, C10H16BN3O4S:

Vibrational wavenumbers, cm⁻¹: 1, 22, 28, 45, 56, 74, 92, 136, 140, 194, 214, 226, 231, 257, 266, 320, 330, 353, 412, 430, 457, 498, 508, 512, 528, 532, 547, 615, 663, 688, 734, 744, 757, 761, 791, 824, 833, 845, 856, 874, 886, 894, 941, 955, 961, 982, 1009, 1032, 1046, 1071, 1080, 1097, 1124, 1130, 1143, 1147, 1199, 1214, 1238, 1260, 1282, 1297, 1301, 1311, 1330, 1354, 1370, 1375, 1384, 1391, 1399, 1406, 1419, 1445, 1460, 1483, 1494, 1498, 1499, 1501, 1505, 1530, 1791, 3007, 3023, 3028, 3031, 3049, 3058, 3075, 3085, 3090, 3096, 3145, 3148, 3232, 3506, 3750, 3898
Zero-point energy: 734.8 kJ/mol
Entropy at 298.15 K (vibrations below 60 cm^-1 counted as 60): 582.3 J/(mol K)
Rotational constants (GHz): 0.658, 0.154, 0.145

C[C@@H](OC(=O)N1C[C@@H]2NCS[C@@H]21)O[C@@]12CCC[C@@H]1CCN2C, C15H25N3O3S:

Vibrational wavenumbers, cm⁻¹: 28, 30, 40, 59, 74, 85, 110, 117, 145, 155, 181, 207, 211, 228, 233, 240, 268, 276, 306, 315, 333, 351, 398, 436, 454, 470, 498, 519, 536, 546, 567, 573, 615, 637, 668, 686, 729, 770, 801, 808, 830, 840, 865, 870, 880, 888, 895, 928, 942, 946, 953, 976, 978, 992, 1014, 1024, 1029, 1036, 1066, 1088, 1096, 1105, 1120, 1129, 1133, 1144, 1150, 1161, 1171, 1181, 1188, 1196, 1209, 1213, 1228, 1238, 1257, 1259, 1267, 1283, 1285, 1291, 1303, 1310, 1323, 1335, 1342, 1349, 1351, 1357, 1365, 1376, 1392, 1403, 1428, 1438, 1453, 1478, 1491, 1493, 1494, 1495, 1496, 1498, 1504, 1508, 1513, 1527, 1527, 1769, 2915, 2961, 3025, 3041, 3048, 3054, 3058, 3061, 3071, 3077, 3080, 3080, 3096, 3098, 3104, 3110, 3112, 3118, 3122, 3123, 3131, 3142, 3145, 3150, 3506
Zero-point energy: 1063.4 kJ/mol
Entropy at 298.15 K (vibrations below 60 cm^-1 counted as 60): 620.5 J/(mol K)
Rotational constants (GHz): 0.534, 0.162, 0.159

C[C@@H](OC(=O)N1C[C@@H]2NCS[C@@H]21)O[C@]12CCC[C@@H]1CCN2C, C15H25N3O3S:

Vibrational wavenumbers, cm⁻¹: 13, 27, 47, 54, 78, 96, 97, 116, 138, 152, 179, 189, 200, 226, 238, 243, 245, 269, 293, 323, 329, 378, 399, 417, 458, 476, 486, 509, 529, 569, 586, 592, 619, 635, 649, 697, 757, 774, 783, 791, 803, 817, 827, 842, 848, 873, 885, 897, 924, 953, 956, 964, 972, 988, 1003, 1011, 1014, 1016, 1062, 1078, 1090, 1127, 1130, 1138, 1146, 1150, 1154, 1171, 1178, 1182, 1196, 1200, 1209, 1215, 1221, 1237, 1241, 1247, 1262, 1270, 1277, 1280, 1290, 1295, 1314, 1320, 1322, 1349, 1360, 1376, 1390, 1394, 1398, 1416, 1430, 1445, 1459, 1482, 1493, 1494, 1496, 1498, 1500, 1503, 1506, 1512, 1523, 1524, 1528, 1757, 2986, 3001, 3033, 3054, 3059, 3065, 3066, 3067, 3076, 3078, 3081, 3082, 3098, 3107, 3116, 3117, 3119, 3126, 3127, 3133, 3138, 3141, 3150, 3158, 3531
Zero-point energy: 1063.4 kJ/mol
Entropy at 298.15 K (vibrations below 60 cm^-1 counted as 60): 623.6 J/(mol K)
Rotational constants (GHz): 0.514, 0.162, 0.142

C[C@@H](OC(=O)Nc1snc(S(=O)(=O)COC(F)(F)F)c1O)C(F)F, C9H9F5N2O6S2:

Vibrational wavenumbers, cm⁻¹: 12, 22, 23, 28, 45, 51, 58, 78, 86, 97, 104, 144, 154, 168, 202, 222, 226, 237, 248, 275, 299, 309, 330, 337, 350, 365, 419, 438, 474, 479, 489, 493, 500, 518, 558, 584, 586, 590, 619, 629, 636, 669, 704, 718, 763, 775, 800, 850, 872, 884, 902, 945, 959, 1070, 1113, 1117, 1128, 1136, 1140, 1160, 1174, 1204, 1209, 1228, 1268, 1300, 1303, 1317, 1326, 1341, 1360, 1371, 1389, 1397, 1404, 1422, 1450, 1473, 1497, 1505, 1509, 1541, 1652, 1777, 3055, 3079, 3096, 3110, 3141, 3155, 3156, 3622, 3645
Zero-point energy: 554.3 kJ/mol
Entropy at 298.15 K (vibrations below 60 cm^-1 counted as 60): 688.1 J/(mol K)
Rotational constants (GHz): 0.409, 0.085, 0.078